Calculated bond lengths and angles of N#Cc1ccc([C@@H](CC=O)C[N+](=O)[O-])cc1 (gas phase, atoms numbered as in the SMILES, hydrogens last):

| bond | length (Å) |
| --- | --- |
| N1#C2 | 1.158 |
| C2-C3 | 1.434 |
| C3:C4 | 1.395 |
| C4:C5 | 1.387 |
| C5:C6 | 1.396 |
| C6-C7 | 1.511 |
| C7-C8 | 1.526 |
| C8-C9 | 1.503 |
| C9=O10 | 1.208 |
| C7-C11 | 1.536 |
| C11-N12 | 1.491 |
| N12=O13 | 1.219 |
| N12-O14 | 1.226 |
| C6:C15 | 1.395 |
| C15:C16 | 1.387 |
| C16:C3 | 1.395 |
| C4-H17 | 1.080 |
| C5-H18 | 1.082 |
| C7-H19 | 1.092 |
| C8-H20 | 1.091 |
| C8-H21 | 1.094 |
| C9-H22 | 1.103 |
| C11-H23 | 1.085 |
| C11-H24 | 1.085 |
| C15-H25 | 1.082 |
| C16-H26 | 1.080 |

| angle | value (degrees) |
| --- | --- |
| N1-C2-C3 | 179.9 |
| C2-C3-C4 | 120.0 |
| C2-C3-C16 | 119.9 |
| C4-C3-C16 | 120.1 |
| C3-C4-C5 | 119.8 |
| C4-C5-C6 | 120.7 |
| C5-C6-C7 | 121.5 |
| C5-C6-C15 | 118.8 |
| C7-C6-C15 | 119.7 |
| C6-C7-C8 | 112.6 |
| C6-C7-C11 | 111.3 |
| C8-C7-C11 | 113.7 |
| C7-C8-C9 | 113.5 |
| C8-C9-O10 | 124.2 |